Computed positions (Å), relaxed molecules. Atoms in the order of the SMILES, hydrogens last

atom x y z
N1 -0.225 0.217 -2.528
C2 0.337 0.662 -1.387
O3 1.050 1.665 -1.383
C4 0.046 -0.147 -0.165
C5 0.061 0.411 1.055
C6 0.298 1.847 1.414
C7 1.762 2.066 1.797
O8 2.126 2.183 2.935
O9 2.611 2.096 0.771
C10 -0.259 -1.588 -0.381
C11 -1.674 -2.021 -0.718
C12 -1.058 -2.383 0.604
H13 -0.050 0.726 -3.375
H14 -0.831 -0.581 -2.530
H15 -0.113 -0.250 1.896
H16 0.043 2.508 0.590
H17 -0.293 2.103 2.290
H18 2.112 1.972 -0.065
H19 0.516 -2.135 -0.903
H20 -2.439 -1.258 -0.704
H21 -1.810 -2.804 -1.449
H22 -0.767 -3.409 0.762
H23 -1.440 -1.879 1.477

Bonds of each atom but hydrogen, with their lengths:
N1: C2 1.347, H13 1.004, H14 1.002
C2: N1 1.347, O3 1.231, C4 1.494
O3: C2 1.231
C4: C2 1.494, C5 1.342, C10 1.489
C5: C4 1.342, C6 1.499, H15 1.084
C6: C5 1.499, C7 1.529, H16 1.087, H17 1.087
C7: C6 1.529, O8 1.201, O9 1.332
O8: C7 1.201
O9: C7 1.332, H18 0.981
C10: C4 1.489, C11 1.518, C12 1.497, H19 1.083
C11: C10 1.518, C12 1.503, H20 1.081, H21 1.080
C12: C10 1.497, C11 1.503, H22 1.078, H23 1.078

Double bonds: C2=O3, C4=C5, C7=O8

C4=C5 Z: C2 and C6 on the same side

SMILES: NC(=O)/C(=C\CC(=O)O)C1CC1


atom x y z
Cl1 -2.192 2.126 -4.865
C2 -1.262 1.096 -3.830
C3 0.120 1.191 -3.836
C4 0.857 0.356 -3.003
C5 0.225 -0.565 -2.174
C6 1.044 -1.445 -1.285
Br7 0.927 -3.316 -1.874
C8 0.629 -1.433 0.173
O9 0.810 -0.106 0.622
C10 0.468 0.160 1.916
C11 0.663 1.479 2.330
C12 0.346 1.846 3.627
C13 -0.168 0.909 4.524
C14 -0.357 -0.398 4.103
C15 -0.042 -0.785 2.800
C16 -1.169 -0.643 -2.187
C17 -1.917 0.185 -3.009
H18 0.610 1.904 -4.482
H19 1.936 0.425 -3.000
H20 2.097 -1.195 -1.370
H21 -0.414 -1.742 0.274
H22 1.255 -2.124 0.742
H23 1.062 2.191 1.624
H24 0.503 2.868 3.943
H25 -0.413 1.198 5.535
H26 -0.752 -1.136 4.787
H27 -0.195 -1.810 2.498
H28 -1.677 -1.365 -1.562
H29 -2.995 0.129 -3.021

Bonds of each atom but hydrogen, with their lengths:
Cl1: C2 1.731
C2: Cl1 1.731, C3 1.385, C17 1.390
C3: C2 1.385, C4 1.391, H18 1.080
C4: C3 1.391, C5 1.391, H19 1.081
C5: C4 1.391, C6 1.495, C16 1.396
C6: C5 1.495, Br7 1.965, C8 1.516, H20 1.086
Br7: C6 1.965
C8: C6 1.516, O9 1.413, H21 1.092, H22 1.092
O9: C8 1.413, C10 1.365
C10: O9 1.365, C11 1.396, C15 1.391
C11: C10 1.396, C12 1.385, H23 1.079
C12: C11 1.385, C13 1.395, H24 1.081
C13: C12 1.395, C14 1.386, H25 1.080
C14: C13 1.386, C15 1.395, H26 1.081
C15: C10 1.391, C14 1.395, H27 1.079
C16: C5 1.396, C17 1.386, H28 1.082
C17: C2 1.390, C16 1.386, H29 1.080

Aromatic bonds: C2:C3, C2:C17, C3:C4, C4:C5, C5:C16, C10:C11, C10:C15, C11:C12, C12:C13, C13:C14, C14:C15, C16:C17

C6 [C@H]: H20, Br7, C8 anticlockwise seen from C5

SMILES: Clc1ccc([C@H](Br)COc2ccccc2)cc1


atom x y z
C1 -1.503 0.467 1.494
O2 -1.370 -0.129 0.212
C3 -1.233 -1.527 0.293
N4 0.041 -1.981 0.841
C5 1.104 -1.515 0.323
C6 1.205 -0.547 -0.825
C7 1.182 0.901 -0.362
C8 0.706 1.906 -1.373
O9 1.544 1.215 0.749
H10 -2.364 0.049 2.020
H11 -0.603 0.321 2.093
H12 -1.656 1.530 1.334
H13 -2.024 -1.936 0.925
H14 -1.358 -1.913 -0.721
H15 2.040 -1.853 0.759
H16 2.154 -0.698 -1.347
H17 0.404 -0.703 -1.546
H18 0.888 2.914 -1.014
H19 1.203 1.749 -2.331
H20 -0.362 1.751 -1.527

Bonds of each atom but hydrogen, with their lengths:
C1: O2 1.420, H10 1.092, H11 1.091, H12 1.086
O2: C1 1.420, C3 1.407
C3: O2 1.407, N4 1.459, H13 1.092, H14 1.092
N4: C3 1.459, C5 1.271
C5: N4 1.271, C6 1.505, H15 1.086
C6: C5 1.505, C7 1.520, H16 1.094, H17 1.089
C7: C6 1.520, C8 1.503, O9 1.210
C8: C7 1.503, H18 1.085, H19 1.091, H20 1.090
O9: C7 1.210

Double bonds: N4=C5, C7=O9

N4=C5 Z: C3 and C6 on the same side

SMILES: COC/N=C\CC(C)=O


atom x y z
C1 -2.367 0.980 -1.603
C2 -1.491 1.127 -0.356
C3 -1.613 2.529 0.224
C4 -0.070 0.741 -0.704
C5 0.303 -0.714 -0.718
C6 0.882 -1.265 0.605
C7 -0.091 -1.065 1.765
C8 1.121 -2.761 0.409
C9 2.206 -0.586 0.947
N10 0.698 1.701 -1.056
O11 1.967 1.247 -1.469
H12 -3.413 1.160 -1.355
H13 -2.062 1.705 -2.357
H14 -2.289 -0.017 -2.038
H15 -1.845 0.410 0.386
H16 -1.279 3.274 -0.495
H17 -1.004 2.638 1.121
H18 -2.651 2.735 0.482
H19 -0.598 -1.287 -0.952
H20 1.028 -0.891 -1.512
H21 0.308 -1.531 2.667
H22 -0.246 -0.007 1.978
H23 -1.061 -1.520 1.552
H24 0.188 -3.280 0.184
H25 1.815 -2.939 -0.414
H26 1.544 -3.201 1.312
H27 2.077 0.486 1.084
H28 2.938 -0.734 0.154
H29 2.607 -1.004 1.872
H30 2.396 2.069 -1.714

Bonds of each atom but hydrogen, with their lengths:
C1: C2 1.531, H12 1.090, H13 1.090, H14 1.091
C2: C1 1.531, C3 1.522, C4 1.513, H15 1.091
C3: C2 1.522, H16 1.088, H17 1.090, H18 1.089
C4: C2 1.513, C5 1.502, N10 1.279
C5: C4 1.502, C6 1.546, H19 1.093, H20 1.090
C6: C5 1.546, C7 1.527, C8 1.528, C9 1.527
C7: C6 1.527, H21 1.091, H22 1.090, H23 1.092
C8: C6 1.528, H24 1.091, H25 1.091, H26 1.090
C9: C6 1.527, H27 1.088, H28 1.089, H29 1.091
N10: C4 1.279, O11 1.410
O11: N10 1.410, H30 0.959

Double bond: C4=N10

C4=N10 E: C2 and O11 on opposite sides

SMILES: CC(C)/C(CC(C)(C)C)=N/O


atom x y z
C1 2.014 -1.424 -2.547
C2 1.002 -1.153 -1.529
C3 0.182 -0.895 -0.679
C4 -0.839 -0.717 0.299
C5 -1.089 0.319 1.127
C6 -2.226 0.290 2.095
O7 -0.427 1.490 1.247
C8 0.688 1.747 0.404
H9 2.704 -0.586 -2.633
H10 1.554 -1.584 -3.521
H11 2.591 -2.312 -2.294
H12 -1.526 -1.546 0.399
H13 -2.904 1.120 1.895
H14 -2.775 -0.644 2.024
H15 -1.852 0.409 3.110
H16 1.033 2.739 0.677
H17 1.478 1.018 0.570
H18 0.395 1.728 -0.643

Bonds of each atom but hydrogen, with their lengths:
C1: C2 1.461, H9 1.089, H10 1.089, H11 1.089
C2: C1 1.461, C3 1.209
C3: C2 1.209, C4 1.425
C4: C3 1.425, C5 1.350, H12 1.081
C5: C4 1.350, C6 1.494, O7 1.351
C6: C5 1.494, H13 1.090, H14 1.086, H15 1.088
O7: C5 1.351, C8 1.421
C8: O7 1.421, H16 1.085, H17 1.088, H18 1.087

Double bond: C4=C5
Triple bond: C2#C3

C4=C5 Z: C3 and O7 on the same side

SMILES: CC#C/C=C(/C)OC


atom x y z
C1 0.374 1.035 -2.851
C2 0.442 0.715 -1.551
C3 -0.662 0.855 -0.626
C4 -0.622 0.530 0.679
O5 -1.709 0.664 1.499
C6 0.527 -0.054 1.424
Si7 0.424 -1.932 1.493
H8 -0.537 1.422 -3.286
H9 1.226 0.914 -3.502
H10 1.376 0.325 -1.164
H11 -1.591 1.250 -1.027
H12 -2.447 0.993 0.980
H13 0.518 0.339 2.441
H14 1.473 0.231 0.967
H15 -0.865 -2.352 2.069
H16 1.525 -2.457 2.326
H17 0.550 -2.476 0.127

Bonds of each atom but hydrogen, with their lengths:
C1: C2 1.341, H8 1.081, H9 1.079
C2: C1 1.341, C3 1.447, H10 1.084
C3: C2 1.447, C4 1.345, H11 1.086
C4: C3 1.345, O5 1.368, C6 1.489
O5: C4 1.368, H12 0.960
C6: C4 1.489, Si7 1.882, H13 1.090, H14 1.089
Si7: C6 1.882, H15 1.473, H16 1.477, H17 1.476

Double bonds: C1=C2, C3=C4

C3=C4 E: C2 and O5 on opposite sides

SMILES: C=C/C=C(/O)C[SiH3]